## Enthalpies of homolysis (calculated, isolated molecules, 298.15 K, some bonds left out, ±0.5 kcal/mol)

### COC(=O)CNC(=O)COO

bond	radicals formed	enthalpy of homolysis (kcal/mol)
C-O	[CH3] + [O]C(=O)CNC(=O)COO	89.5
C-O	C[O] + O=[C]CNC(=O)COO	101.8
C-C	CO[C]=O + [CH2]NC(=O)COO	87.0
C-N	[CH2]C(=O)OC + [NH]C(=O)COO	93.6
C-N	COC(=O)C[NH] + O=[C]COO	98.3
C-O	[CH2]C(=O)NCC(=O)OC + [O]O	67.6
O-O	COC(=O)CNC(=O)C[O] + [OH]	44.0
C-H	[CH2]OC(=O)CNC(=O)COO + [H]	100.2
C-H	COC(=O)[CH]NC(=O)COO + [H]	85.4
N-H	COC(=O)C[N]C(=O)COO + [H]	111.2
C-H	COC(=O)CNC(=O)[CH]OO + [H]	90.0
O-H	COC(=O)CNC(=O)CO[O] + [H]	88.0

### COC(=O)CNC(=O)COP(=O)(OC)OC

bond	radicals formed	enthalpy of homolysis (kcal/mol)
C-O	[CH3] + COP(=O)(OC)OCC(=O)NCC([O])=O	89.5
C-O	C[O] + COP(=O)(OC)OCC(=O)NC[C]=O	101.3
C-C	CO[C]=O + [CH2]NC(=O)COP(=O)(OC)OC	85.8
C-N	[CH2]C(=O)OC + COP(=O)(OC)OCC([NH])=O	93.8
C-N	COC(=O)C[NH] + COP(=O)(OC)OC[C]=O	99.3
C-C	COC(=O)CN[C]=O + [CH2]OP(=O)(OC)OC	88.5
C-O	[CH2]C(=O)NCC(=O)OC + COP([O])(=O)OC	89.0
O-P	COC(=O)CNC(=O)C[O] + CO[P](=O)OC	112.2
O-P	COC(=O)CNC(=O)CO[P](=O)OC + C[O]	114.1
C-O	COC(=O)CNC(=O)COP([O])(=O)OC + [CH3]	92.4
C-H	[CH2]OC(=O)CNC(=O)COP(=O)(OC)OC + [H]	98.2
C-H	COC(=O)[CH]NC(=O)COP(=O)(OC)OC + [H]	85.0
N-H	COC(=O)C[N]C(=O)COP(=O)(OC)OC + [H]	110.9
C-H	COC(=O)CNC(=O)[CH]OP(=O)(OC)OC + [H]	93.5
C-H	[CH2]OP(=O)(OC)OCC(=O)NCC(=O)OC + [H]	100.5

### COC(=O)CNC(=O)COS(=O)(=O)O

bond	radicals formed	enthalpy of homolysis (kcal/mol)
C-O	C[O] + O=[C]CNC(=O)COS(=O)(=O)O	104.2
C-C	CO[C]=O + [CH2]NC(=O)COS(=O)(=O)O	89.3
C-N	[CH2]C(=O)OC + [NH]C(=O)COS(=O)(=O)O	97.4
C-N	COC(=O)C[NH] + O=[C]COS(=O)(=O)O	104.0
C-C	COC(=O)CN[C]=O + [CH2]OS(=O)(=O)O	94.3
C-O	[CH2]C(=O)NCC(=O)OC + [O]S(=O)(=O)O	91.7
O-S	COC(=O)CNC(=O)C[O] + O=[S](=O)O	88.2
O-S	COC(=O)CNC(=O)CO[S](=O)=O + [OH]	98.7
C-H	COC(=O)[CH]NC(=O)COS(=O)(=O)O + [H]	87.6
N-H	COC(=O)C[N]C(=O)COS(=O)(=O)O + [H]	111.6
C-H	COC(=O)CNC(=O)[CH]OS(=O)(=O)O + [H]	93.8
O-H	COC(=O)CNC(=O)COS([O])(=O)=O + [H]	115.2

### COC(=O)CNC(=O)CS

bond	radicals formed	enthalpy of homolysis (kcal/mol)
C-O	[CH3] + [O]C(=O)CNC(=O)CS	89.4
C-O	C[O] + O=[C]CNC(=O)CS	101.2
C-C	CO[C]=O + [CH2]NC(=O)CS	86.8
C-N	[CH2]C(=O)OC + [NH]C(=O)CS	93.7
C-N	COC(=O)C[NH] + O=[C]CS	98.1
C-C	COC(=O)CN[C]=O + [CH2]S	82.2
C-S	[CH2]C(=O)NCC(=O)OC + [SH]	72.2
C-H	[CH2]OC(=O)CNC(=O)CS + [H]	100.2
C-H	COC(=O)[CH]NC(=O)CS + [H]	84.6
N-H	COC(=O)C[N]C(=O)CS + [H]	109.5
C-H	COC(=O)CNC(=O)[CH]S + [H]	86.6
S-H	COC(=O)CNC(=O)C[S] + [H]	87.0

### COC(=O)CNC(=O)CS(C)(=O)=O

bond	radicals formed	enthalpy of homolysis (kcal/mol)
C-O	[CH3] + CS(=O)(=O)CC(=O)NCC([O])=O	90.2
C-O	C[O] + CS(=O)(=O)CC(=O)NC[C]=O	101.8
C-C	CO[C]=O + [CH2]NC(=O)CS(C)(=O)=O	88.5
C-N	[CH2]C(=O)OC + CS(=O)(=O)CC([NH])=O	96.7
C-N	COC(=O)C[NH] + CS(=O)(=O)C[C]=O	103.5
C-C	COC(=O)CN[C]=O + [CH2]S(C)(=O)=O	93.5
C-S	[CH2]C(=O)NCC(=O)OC + C[S](=O)=O	71.6
C-S	COC(=O)CNC(=O)C[S](=O)=O + [CH3]	76.5
C-H	[CH2]OC(=O)CNC(=O)CS(C)(=O)=O + [H]	100.2
C-H	COC(=O)[CH]NC(=O)CS(C)(=O)=O + [H]	88.1
N-H	COC(=O)C[N]C(=O)CS(C)(=O)=O + [H]	113.7
C-H	COC(=O)CNC(=O)[CH]S(C)(=O)=O + [H]	100.6
C-H	[CH2]S(=O)(=O)CC(=O)NCC(=O)OC + [H]	104.9

### COCC(=O)NCC#N

bond	radicals formed	enthalpy of homolysis (kcal/mol)
C-O	[CH3] + N#CCNC(=O)C[O]	84.4
C-O	C[O] + [CH2]C(=O)NCC#N	83.3
C-C	[CH2]OC + N#CCN[C]=O	87.1
C-N	COC[C]=O + N#CC[NH]	99.1
C-N	COCC([NH])=O + [CH2]C#N	88.8
C-C	[CH2]NC(=O)COC + [C]#N	110.0
C-H	[CH2]OCC(=O)NCC#N + [H]	97.5
C-H	CO[CH]C(=O)NCC#N + [H]	88.9
N-H	COCC(=O)[N]CC#N + [H]	112.3
C-H	COCC(=O)N[CH]C#N + [H]	84.4

### COCC(=O)NCC(C)(C)C

bond	radicals formed	enthalpy of homolysis (kcal/mol)
C-O	[CH3] + CC(C)(C)CNC(=O)C[O]	83.4
C-O	C[O] + [CH2]C(=O)NCC(C)(C)C	83.3
C-C	[CH2]OC + CC(C)(C)CN[C]=O	85.4
C-N	COC[C]=O + CC(C)(C)C[NH]	99.3
C-N	COCC([NH])=O + [CH2]C(C)(C)C	101.1
C-C	[CH2]NC(=O)COC + C[C](C)C	81.4
C-C	COCC(=O)NC[C](C)C + [CH3]	88.4
C-H	[CH2]OCC(=O)NCC(C)(C)C + [H]	97.0
C-H	CO[CH]C(=O)NCC(C)(C)C + [H]	89.5
N-H	COCC(=O)[N]CC(C)(C)C + [H]	110.4
C-H	COCC(=O)N[CH]C(C)(C)C + [H]	94.4
C-H	[CH2]C(C)(C)CNC(=O)COC + [H]	102.6

### COCC(=O)NCC(C)=O

bond	radicals formed	enthalpy of homolysis (kcal/mol)
C-O	[CH3] + CC(=O)CNC(=O)C[O]	83.8
C-O	C[O] + [CH2]C(=O)NCC(C)=O	82.2
C-C	[CH2]OC + CC(=O)CN[C]=O	85.5
C-N	COC[C]=O + CC(=O)C[NH]	99.6
C-N	COCC([NH])=O + [CH2]C(C)=O	94.5
C-C	[CH2]NC(=O)COC + C[C]=O	77.6
C-C	COCC(=O)NC[C]=O + [CH3]	86.6
C-H	[CH2]OCC(=O)NCC(C)=O + [H]	97.3
C-H	CO[CH]C(=O)NCC(C)=O + [H]	89.1
N-H	COCC(=O)[N]CC(C)=O + [H]	112.8
C-H	COCC(=O)N[CH]C(C)=O + [H]	81.5
C-H	[CH2]C(=O)CNC(=O)COC + [H]	96.3